Conformers (computed, isolated molecules, atoms numbered as in the SMILES, hydrogens last, machine-learned potential, ±0.1 kcal/mol):

**O=C/C=C/CF**

conformer: shape | energy above the lowest (kcal/mol)
- 1: O1-C2-C3-C4 180°; C3-C4-C5-F6 0° | 0.00
- 2: O1-C2-C3-C4 178°; C3-C4-C5-F6 -131° | 0.72
- 3: O1-C2-C3-C4 0°; C3-C4-C5-F6 0° | 1.30
- 4: O1-C2-C3-C4 -4°; C3-C4-C5-F6 129° | 2.76

**O=C/C=C\CF**

- 1: O1-C2-C3-C4 1°; C3-C4-C5-F6 179° | 0.00
- 2: O1-C2-C3-C4 -179°; C3-C4-C5-F6 0° | 1.55

**O=C=C/C=C/CO**

- 1: C2-C3-C4-C5 180°; C4-C5-C6-O7 -119°; C5-C6-O7-H13 55° | 0.00
- 2: C2-C3-C4-C5 180°; C4-C5-C6-O7 -8°; C5-C6-O7-H13 -66° | 0.76
- 3: C2-C3-C4-C5 -180°; C4-C5-C6-O7 0°; C5-C6-O7-H13 -180° | 1.05
- 4: C2-C3-C4-C5 180°; C4-C5-C6-O7 -122°; C5-C6-O7-H13 -170° | 1.26
- 5: C2-C3-C4-C5 179°; C4-C5-C6-O7 -113°; C5-C6-O7-H13 -62° | 1.49